## Acidities (computed, gas phase, 298.15 K, ±0.6 kcal/mol)

### C[Si](C)(C)c1cc(N)c(F)cc1N

ion formed: atom, deprotonation enthalpy (kcal/mol)
- C[Si](C)(C)c1cc(N)c(F)cc1[NH-]: N, 358.1
- C[Si](C)(C)c1cc([NH-])c(F)cc1N: N, 363.6

### C[Si](C)(C)c1cc(N)c2ccccc2c1

- C[Si](C)(C)c1cc([NH-])c2ccccc2c1: N, 357.3

### C[Si](C)(C)c1cc(NN)ccc1[Si](C)(CF)CB(O)O

- C[Si](C)(C)c1cc([N-]N)ccc1[Si](C)(CF)CB(O)O: N, 351.8
- C[Si](C)(C)c1cc(N[NH-])ccc1[Si](C)(CF)CB(O)O: N, 367.6

### C[Si](C)(C)c1cc(S)cc(OCc2ncccn2)n1

- C[Si](C)(C)c1cc([S-])cc(OCc2ncccn2)n1: S, 332.0

### C[Si](C)(C)c1cc[nH]c1

- C[Si](C)(C)c1cc[n-]c1: N, 353.0

### C[Si](C)(C)c1ccc(C(=O)OC2CCCNC2)cc1

- C[Si](C)(C)c1ccc(C(=O)OC2CCC[N-]C2)cc1: N, 382.6